Calculated positions (Å), relaxed molecules. Atoms in the order of the SMILES, hydrogens last

CC(=O)O/C=N/C(=O)C[Si](C)(C)C:

atom	x (Å)	y (Å)	z (Å)
C1	-1.02	-5.08	-2.04
C2	0.06	-4.06	-2.00
O3	1.15	-4.15	-2.49
O4	-0.36	-2.96	-1.30
C5	0.49	-1.90	-1.22
N6	0.15	-0.92	-0.50
C7	1.06	0.18	-0.53
O8	1.53	0.60	-1.57
C9	1.28	0.80	0.80
Si10	0.00	2.17	1.13
C11	-1.71	1.43	1.14
C12	0.16	3.46	-0.20
C13	0.40	2.89	2.81
H14	-0.67	-5.96	-2.57
H15	-1.90	-4.66	-2.53
H16	-1.31	-5.34	-1.02
H17	1.41	-2.00	-1.79
H18	2.26	1.27	0.82
H19	1.19	0.06	1.59
H20	-1.95	0.97	0.19
H21	-1.80	0.66	1.91
H22	-2.46	2.20	1.35
H23	1.15	3.91	-0.20
H24	0.00	3.03	-1.19
H25	-0.57	4.26	-0.05
H26	0.34	2.14	3.59
H27	-0.29	3.70	3.06
H28	1.41	3.31	2.82

CC(=O)/C=C(\O)CC(N)=O:

atom	x (Å)	y (Å)	z (Å)
C1	-0.44	3.31	-0.19
C2	-0.33	1.91	-0.70
O3	-0.11	1.69	-1.90
C4	-0.50	0.82	0.24
C5	-0.42	-0.47	-0.17
O6	-0.19	-0.79	-1.44
C7	-0.56	-1.64	0.74
C8	0.75	-2.39	1.02
N9	1.51	-2.65	-0.07
O10	1.04	-2.75	2.14
H11	-0.22	4.01	-0.98
H12	-1.46	3.49	0.18
H13	0.24	3.46	0.65
H14	-0.69	1.03	1.28
H15	-0.10	0.07	-1.93
H16	-1.25	-2.35	0.29
H17	-0.94	-1.33	1.71
H18	2.38	-3.13	0.07
H19	1.27	-2.29	-0.97

C=CCc1cccc(SC)c1:

atom	x (Å)	y (Å)	z (Å)
C1	0.33	-3.18	0.93
C2	0.72	-1.99	1.39
C3	-0.22	-0.93	1.87
C4	-0.10	0.36	1.08
C5	0.11	1.57	1.71
C6	0.21	2.74	0.96
C7	0.10	2.70	-0.42
C8	-0.11	1.48	-1.07
S9	-0.23	1.54	-2.82
C10	-0.42	-0.19	-3.26
C11	-0.20	0.32	-0.31
H12	1.05	-3.91	0.59
H13	-0.72	-3.45	0.89
H14	1.77	-1.74	1.41
H15	-0.02	-0.70	2.92
H16	-1.25	-1.30	1.82
H17	0.19	1.61	2.79
H18	0.37	3.69	1.46
H19	0.18	3.61	-1.00
H20	0.44	-0.78	-2.95
H21	-1.34	-0.61	-2.84
H22	-0.49	-0.21	-4.35
H23	-0.35	-0.64	-0.79

CC#C[C@H](NC)C(=O)O:

atom	x (Å)	y (Å)	z (Å)
C1	0.66	1.01	3.39
C2	0.24	0.54	2.07
C3	-0.12	0.16	0.99
C4	-0.54	-0.29	-0.34
N5	0.63	-0.57	-1.18
C6	0.32	-1.52	-2.25
C7	-1.39	0.81	-1.00
O8	-2.56	0.96	-0.78
O9	-0.69	1.59	-1.83
H10	0.53	0.23	4.13
H11	1.71	1.31	3.38
H12	0.07	1.88	3.69
H13	-1.19	-1.16	-0.23
H14	1.38	-0.90	-0.60
H15	1.22	-1.70	-2.83
H16	-0.43	-1.09	-2.90
H17	-0.05	-2.47	-1.87
H18	0.20	1.20	-1.85